Conformers, computed (gas phase, atoms numbered as in the SMILES, hydrogens last, ±0.4 kJ/mol)

O=C(N[C@]1(NO)CC[C@H]2CCO[C@H]21)[C@@H]1SC[C@@H]2CCCCC[C@H]21

conformer	shape	relative energy (kJ/mol)
1	O1-C2-N3-C4 13°; C2-N3-C4-N5 53°; N3-C4-N5-O6 44°; C4-N5-O6-H26 75°; O1-C2-C14-S15 -151°; hydrogen bond N5-H···O1 2.29 Å; hydrogen bond O6-H···O12 1.97 Å	0.00
2	O1-C2-N3-C4 -12°; C2-N3-C4-N5 -178°; N3-C4-N5-O6 46°; C4-N5-O6-H26 75°; O1-C2-C14-S15 -156°; hydrogen bond O6-H···O12 1.93 Å	0.39
3	O1-C2-N3-C4 5°; C2-N3-C4-N5 -177°; N3-C4-N5-O6 -47°; C4-N5-O6-H26 -120°; O1-C2-C14-S15 92°	9.61
4	O1-C2-N3-C4 -9°; C2-N3-C4-N5 -180°; N3-C4-N5-O6 46°; C4-N5-O6-H26 75°; O1-C2-C14-S15 -158°; hydrogen bond O6-H···O12 1.93 Å	12.28
5	O1-C2-N3-C4 7°; C2-N3-C4-N5 93°; N3-C4-N5-O6 -49°; C4-N5-O6-H26 -114°; O1-C2-C14-S15 97°	18.41

O=C(N[C@]1(NO)CC[C@@H]2CCO[C@H]21)[C@H]1SC[C@H]2CCCCC[C@H]21

conformer	shape	relative energy (kJ/mol)
1	O1-C2-N3-C4 6°; C2-N3-C4-N5 59°; N3-C4-N5-O6 49°; C4-N5-O6-H26 81°; O1-C2-C14-S15 166°; hydrogen bond O6-H···O12 2.12 Å	0.00
2	O1-C2-N3-C4 7°; C2-N3-C4-N5 59°; N3-C4-N5-O6 49°; C4-N5-O6-H26 80°; O1-C2-C14-S15 170°; hydrogen bond O6-H···O12 2.12 Å	5.56
3	O1-C2-N3-C4 -6°; C2-N3-C4-N5 176°; N3-C4-N5-O6 49°; C4-N5-O6-H26 80°; O1-C2-C14-S15 -72°; hydrogen bond O6-H···O12 2.08 Å	13.28
4	O1-C2-N3-C4 -6°; C2-N3-C4-N5 175°; N3-C4-N5-O6 49°; C4-N5-O6-H26 79°; O1-C2-C14-S15 163°; hydrogen bond O6-H···O12 2.08 Å	16.69
5	O1-C2-N3-C4 -14°; C2-N3-C4-N5 -179°; N3-C4-N5-O6 49°; C4-N5-O6-H26 80°; O1-C2-C14-S15 -9°; hydrogen bond O6-H···O12 2.07 Å	23.28

O=C(NC1CCCC1)c1[nH]ccc1S(=O)(=O)Nc1ccccn1

conformer	shape	relative energy (kJ/mol)
1	O1-C2-N3-C4 2°; C2-N3-C4-C5 -163°; O1-C2-C9-N10 9°; C12-C13-S14-O15 169°; C13-S14-N17-C18 -50°; hydrogen bond N3-H···O15 1.83 Å	0.00
2	O1-C2-N3-C4 2°; C2-N3-C4-C5 -104°; O1-C2-C9-N10 8°; C12-C13-S14-O15 170°; C13-S14-N17-C18 -51°; hydrogen bond N3-H···O15 1.82 Å	1.48
3	O1-C2-N3-C4 1°; C2-N3-C4-C5 -161°; O1-C2-C9-N10 -7°; C12-C13-S14-O15 -139°; C13-S14-N17-C18 173°; hydrogen bond N3-H···O15 1.90 Å	14.68
4	O1-C2-N3-C4 4°; C2-N3-C4-C5 -169°; O1-C2-C9-N10 -7°; C12-C13-S14-O15 -12°; C13-S14-N17-C18 -73°; hydrogen bond N3-H···O16 1.88 Å	14.83

CN[C@]1(C)SC[C@H](OC)[C@H]1C/C=C\SC

conformer	shape	relative energy (kJ/mol)
1	C1-N2-C3-C4 59°; C6-C7-O8-C9 165°; C7-C10-C11-C12 -59°; C10-C11-C12-C13 -78°; C12-C13-S14-C15 -159°; hydrogen bond N2-H···O8 2.07 Å	0.00
2	C1-N2-C3-C4 62°; C6-C7-O8-C9 78°; C7-C10-C11-C12 -59°; C10-C11-C12-C13 -81°; C12-C13-S14-C15 -156°; hydrogen bond N2-H···O8 2.04 Å	2.94
3	C1-N2-C3-C4 178°; C6-C7-O8-C9 70°; C7-C10-C11-C12 -170°; C10-C11-C12-C13 85°; C12-C13-S14-C15 163°	3.17
4	C1-N2-C3-C4 -174°; C6-C7-O8-C9 71°; C7-C10-C11-C12 -175°; C10-C11-C12-C13 -136°; C12-C13-S14-C15 158°	5.05
5	C1-N2-C3-C4 60°; C6-C7-O8-C9 71°; C7-C10-C11-C12 -168°; C10-C11-C12-C13 100°; C12-C13-S14-C15 157°	5.18

CN[C@]1(C)SC[C@H](OC)[C@@H]1C/C=C/SC

conformer	shape	relative energy (kJ/mol)
1	C1-N2-C3-C4 58°; C6-C7-O8-C9 174°; C7-C10-C11-C12 151°; C10-C11-C12-C13 -120°; C12-C13-S14-C15 0°	0.00
2	C1-N2-C3-C4 58°; C6-C7-O8-C9 174°; C7-C10-C11-C12 151°; C10-C11-C12-C13 -127°; C12-C13-S14-C15 -147°	7.01
3	C1-N2-C3-C4 58°; C6-C7-O8-C9 67°; C7-C10-C11-C12 -60°; C10-C11-C12-C13 112°; C12-C13-S14-C15 -154°	9.62
4	C1-N2-C3-C4 62°; C6-C7-O8-C9 71°; C7-C10-C11-C12 162°; C10-C11-C12-C13 137°; C12-C13-S14-C15 -141°	9.99
5	C1-N2-C3-C4 55°; C6-C7-O8-C9 163°; C7-C10-C11-C12 81°; C10-C11-C12-C13 -123°; C12-C13-S14-C15 -143°	11.73

CN[C@]1(C)SC[C@@H](OC)[C@H]1C/C=C/SC

conformer	shape	relative energy (kJ/mol)
1	C1-N2-C3-C4 171°; C6-C7-O8-C9 -75°; C7-C10-C11-C12 -62°; C10-C11-C12-C13 -109°; C12-C13-S14-C15 -1°	0.00
2	C1-N2-C3-C4 57°; C6-C7-O8-C9 -81°; C7-C10-C11-C12 -62°; C10-C11-C12-C13 108°; C12-C13-S14-C15 -143°	0.74
3	C1-N2-C3-C4 178°; C6-C7-O8-C9 -78°; C7-C10-C11-C12 -169°; C10-C11-C12-C13 112°; C12-C13-S14-C15 1°	1.28
4	C1-N2-C3-C4 173°; C6-C7-O8-C9 -76°; C7-C10-C11-C12 -60°; C10-C11-C12-C13 -104°; C12-C13-S14-C15 144°	4.92